# Computed electron affinities of radicals (gas phase, 298.15 K, ±2 kJ/mol)

{"radical": "N#Cc1cccc2cc([NH])[nH]c12", "anion": "N#Cc1cccc2cc([NH-])[nH]c12", "electron_affinity_kj_per_mol": 211}
{"radical": "N#CCC(=O)OCC[O]", "anion": "N#CCC(=O)OCC[O-]", "electron_affinity_kj_per_mol": 237}
{"radical": "N#Cc1cccc2c1[N]C(N)=C2", "anion": "N#Cc1cccc2cc(N)[n-]c12", "electron_affinity_kj_per_mol": 263}
{"radical": "N#C[CH]C(=O)OCCO", "anion": "N#C[CH-]C(=O)OCCO", "electron_affinity_kj_per_mol": 303}